## Tautomeric equilibria (calculated, isolated molecules, 298.15 K, ±0.03 eV)

tautomer A: tautomer B; ΔH (A to B) (eV); ΔG (A to B) (eV)
C=CC(OC=CC(=N)O)c1ccc([N+](=O)[O-])cc1: C=CC(OC=CC(N)=O)c1ccc([N+](=O)[O-])cc1; -0.489; -0.511
COC(O)=C1COC(CO)C1: COC(=O)C1COC(CO)C1; -1.243; -1.184